# Tautomeric equilibria, calculated (isolated molecules, 298.15 K, from a machine-learned potential, ±0.03 eV)

tautomer A,tautomer B,ΔH (A to B) (eV),ΔG (A to B) (eV),B at equilibrium (%)
C=Cc1nsc(CC(=O)C(C)(C)C)n1,C=CC1=NC(=CC(=O)C(C)(C)C)SN1,0.351,0.374,<1
C=Cc1nsc(CC(=O)C(C)(C)C)n1,C=Cc1nsc(C=C(O)C(C)(C)C)n1,-0.093,-0.063,92
C=Cc1nsc(CC(=O)C(C)(C)C)n1,C=CC1=NSC(=CC(=O)C(C)(C)C)N1,0.162,0.175,<1
C=Cc1oc(OC(=O)c2cccc3cn[nH]c23)nc1S,C=CC1OC(OC(=O)C2C=CC=C3C=NN=C32)=NC1=S,2.203,2.215,<1
C=Cc1oc(OC(=O)c2cccc3cn[nH]c23)nc1S,C=Cc1oc(OC(=O)C2C=CC=C3C=NN=C32)nc1S,2.102,2.061,<1
C=Cc1oc(OC(=O)c2cccc3cn[nH]c23)nc1S,C=CC1OC(OC(=O)c2cccc3cn[nH]c23)=NC1=S,0.311,0.338,<1